# Conformers (calculated, gas phase, atoms numbered as in the SMILES, hydrogens last, from a machine-learned potential, ±0.1 kcal/mol)

## NCCOc1cccc(Cl)c1

conformer: shape | ΔE (kcal/mol)
1: H12-N1-C2-C3 63°; N1-C2-C3-O4 -66°; C2-C3-O4-C5 179°; C3-O4-C5-C6 179° | 0.00
2: H12-N1-C2-C3 62°; N1-C2-C3-O4 62°; C2-C3-O4-C5 -178°; C3-O4-C5-C6 179° | 0.18
3: H12-N1-C2-C3 74°; N1-C2-C3-O4 -179°; C2-C3-O4-C5 178°; C3-O4-C5-C6 -179° | 1.23
4: H12-N1-C2-C3 -61°; N1-C2-C3-O4 180°; C2-C3-O4-C5 -179°; C3-O4-C5-C6 180° | 1.24
5: H12-N1-C2-C3 60°; N1-C2-C3-O4 180°; C2-C3-O4-C5 -180°; C3-O4-C5-C6 0° | 1.44

## NCCOc1cccc(S)c1

1: H12-N1-C2-C3 -179°; N1-C2-C3-O4 -66°; C2-C3-O4-C5 178°; C3-O4-C5-C6 -179°; C8-C9-S10-H21 0° | 0.00
2: H12-N1-C2-C3 62°; N1-C2-C3-O4 -65°; C2-C3-O4-C5 177°; C3-O4-C5-C6 2°; C8-C9-S10-H21 2° | 0.03
3: H12-N1-C2-C3 180°; N1-C2-C3-O4 65°; C2-C3-O4-C5 -178°; C3-O4-C5-C6 -2°; C8-C9-S10-H21 179° | 0.04
4: H12-N1-C2-C3 -55°; N1-C2-C3-O4 63°; C2-C3-O4-C5 -178°; C3-O4-C5-C6 -180°; C8-C9-S10-H21 5° | 0.16
5: H12-N1-C2-C3 -63°; N1-C2-C3-O4 -61°; C2-C3-O4-C5 178°; C3-O4-C5-C6 1°; C8-C9-S10-H21 180° | 0.21

## NCOc1cccc(C2CC2)c1

1: H13-N1-C2-O3 -60°; N1-C2-O3-C4 -180°; C2-O3-C4-C5 179°; C7-C8-C9-C10 -126° | 0.00
2: H13-N1-C2-O3 -59°; N1-C2-O3-C4 -73°; C2-O3-C4-C5 174°; C7-C8-C9-C10 -122° | 0.03
3: H13-N1-C2-O3 -60°; N1-C2-O3-C4 -180°; C2-O3-C4-C5 0°; C7-C8-C9-C10 -127° | 0.05
4: H13-N1-C2-O3 62°; N1-C2-O3-C4 -73°; C2-O3-C4-C5 -7°; C7-C8-C9-C10 53° | 0.14
5: H13-N1-C2-O3 -59°; N1-C2-O3-C4 179°; C2-O3-C4-C5 79°; C7-C8-C9-C10 -126° | 2.35